Calculated acidities of ON=C(O)CCF (gas phase, 298.15 K, ±0.4 kcal/mol)

ion formed: atom | deprotonation enthalpy (kcal/mol)
- [O-]C(CCF)=NO: O | 336.1